Calculated conformers (gas phase, atoms numbered as in the SMILES, hydrogens last, ±0.4 kJ/mol)

**CC(=O)C/C=C/C=C\C=C\CC(=O)O**

conformer: shape, ΔE (kJ/mol)
1: C1-C2-C4-C5 -84°; C2-C4-C5-C6 115°; C5-C6-C7-C8 -179°; C7-C8-C9-C10 179°; C9-C10-C11-C12 128°, 0.00
2: C1-C2-C4-C5 -170°; C2-C4-C5-C6 129°; C5-C6-C7-C8 180°; C7-C8-C9-C10 180°; C9-C10-C11-C12 129°, 0.60
3: C1-C2-C4-C5 167°; C2-C4-C5-C6 -130°; C5-C6-C7-C8 -180°; C7-C8-C9-C10 180°; C9-C10-C11-C12 128°, 0.67
4: C1-C2-C4-C5 -83°; C2-C4-C5-C6 113°; C5-C6-C7-C8 179°; C7-C8-C9-C10 -179°; C9-C10-C11-C12 -116°, 0.78
5: C1-C2-C4-C5 -85°; C2-C4-C5-C6 115°; C5-C6-C7-C8 -179°; C7-C8-C9-C10 179°; C9-C10-C11-C12 114°, 1.00

**C=C[C@@H](O)/C=C/c1ccc(C(F)(F)F)cc1**

1: C1-C2-C3-O4 121°; C2-C3-O4-H21 -52°; C2-C3-C5-C6 -118°; C5-C6-C7-C8 164°; C9-C10-C11-F12 81°, 0.00
2: C1-C2-C3-O4 -4°; C2-C3-O4-H21 173°; C2-C3-C5-C6 120°; C5-C6-C7-C8 13°; C9-C10-C11-F12 -143°, 1.23
3: C1-C2-C3-O4 118°; C2-C3-O4-H21 -49°; C2-C3-C5-C6 113°; C5-C6-C7-C8 -173°; C9-C10-C11-F12 -14°, 2.95
4: C1-C2-C3-O4 122°; C2-C3-O4-H21 -57°; C2-C3-C5-C6 22°; C5-C6-C7-C8 15°; C9-C10-C11-F12 -136°, 3.40
5: C1-C2-C3-O4 -115°; C2-C3-O4-H21 50°; C2-C3-C5-C6 -125°; C5-C6-C7-C8 -14°; C9-C10-C11-F12 137°, 3.68

**CC(C)/N=C/C=C/[SiH3]**

1: C1-C2-N4-C5 -120°; N4-C5-C6-C7 -180°, 0.00
2: C1-C2-N4-C5 63°; N4-C5-C6-C7 180°, 13.08
3: C1-C2-N4-C5 63°; N4-C5-C6-C7 0°, 24.41